**Conformers, calculated (isolated molecules, atoms numbered as in the SMILES, hydrogens last, ±0.4 kJ/mol)**

CSCC(=O)/C=C(/N)O

conformer: shape | ΔE (kJ/mol)
1: C1-S2-C3-C4 65°; S2-C3-C4-O5 -97°; C3-C4-C6-C7 -178°; C6-C7-N8-H16 -15°; C6-C7-O9-H18 0°; hydrogen bond O9-H···O5 1.54 Å | 0.0
2: C1-S2-C3-C4 -65°; S2-C3-C4-O5 96°; C3-C4-C6-C7 179°; C6-C7-N8-H16 -170°; C6-C7-O9-H18 0°; hydrogen bond O9-H···O5 1.53 Å | 0.1
3: C1-S2-C3-C4 -73°; S2-C3-C4-O5 -84°; C3-C4-C6-C7 -178°; C6-C7-N8-H16 -170°; C6-C7-O9-H18 0°; hydrogen bond O9-H···O5 1.49 Å | 6.6
4: C1-S2-C3-C4 -180°; S2-C3-C4-O5 137°; C3-C4-C6-C7 -180°; C6-C7-N8-H16 169°; C6-C7-O9-H18 0°; hydrogen bond O9-H···O5 1.51 Å | 7.9

CSCC(=O)/C=C(\O)C(C)C

1: C1-S2-C3-C4 -65°; S2-C3-C4-O5 101°; C3-C4-C6-C7 180°; C6-C7-O8-H18 0°; C6-C7-C9-C10 120°; hydrogen bond O8-H···O5 1.66 Å | 0.0
2: C1-S2-C3-C4 -66°; S2-C3-C4-O5 100°; C3-C4-C6-C7 178°; C6-C7-O8-H18 0°; C6-C7-C9-C10 10°; hydrogen bond O8-H···O5 1.65 Å | 1.1
3: C1-S2-C3-C4 65°; S2-C3-C4-O5 -97°; C3-C4-C6-C7 -177°; C6-C7-O8-H18 0°; C6-C7-C9-C10 14°; hydrogen bond O8-H···O5 1.65 Å | 1.2
4: C1-S2-C3-C4 -70°; S2-C3-C4-O5 9°; C3-C4-C6-C7 -179°; C6-C7-O8-H18 0°; C6-C7-C9-C10 119°; hydrogen bond O8-H···O5 1.65 Å | 8.7
5: C1-S2-C3-C4 -180°; S2-C3-C4-O5 -119°; C3-C4-C6-C7 180°; C6-C7-O8-H18 0°; C6-C7-C9-C10 118°; hydrogen bond O8-H···O5 1.65 Å | 10.0

CSCC(=O)/C=C(/O)[C@@H]1CO1

1: C1-S2-C3-C4 -65°; S2-C3-C4-O5 102°; C3-C4-C6-C7 -173°; C6-C7-O8-H18 -173°; C6-C7-C9-C10 -121°; hydrogen bond O8-H···O11 1.93 Å | 0.0
2: C1-S2-C3-C4 -178°; S2-C3-C4-O5 -119°; C3-C4-C6-C7 -173°; C6-C7-O8-H18 -173°; C6-C7-C9-C10 -120°; hydrogen bond O8-H···O11 1.93 Å | 10.5
3: C1-S2-C3-C4 179°; S2-C3-C4-O5 118°; C3-C4-C6-C7 -175°; C6-C7-O8-H18 -174°; C6-C7-C9-C10 -119°; hydrogen bond O8-H···O11 1.92 Å | 10.8
4: C1-S2-C3-C4 63°; S2-C3-C4-O5 -105°; C3-C4-C6-C7 -1°; C6-C7-O8-H18 -173°; C6-C7-C9-C10 -120°; hydrogen bond O8-H···O11 1.92 Å | 20.2